**Computed conformers (isolated molecules, atoms numbered as in the SMILES, hydrogens last, ±0.004 eV)**

C=C(C)[C@@H](Cc1ccccc1)c1ccccc1:

| conformer | shape | relative energy (eV) |
| --- | --- | --- |
| 1 | C1-C2-C4-C5 -10°; C2-C4-C5-C6 -173°; C4-C5-C6-C7 -97°; C2-C4-C12-C13 131° | 0.000 |
| 2 | C1-C2-C4-C5 112°; C2-C4-C5-C6 -65°; C4-C5-C6-C7 -77°; C2-C4-C12-C13 72° | 0.067 |
| 3 | C1-C2-C4-C5 109°; C2-C4-C5-C6 -67°; C4-C5-C6-C7 97°; C2-C4-C12-C13 81° | 0.070 |
| 4 | C1-C2-C4-C5 116°; C2-C4-C5-C6 -165°; C4-C5-C6-C7 84°; C2-C4-C12-C13 -80° | 0.084 |

C=C(C)[C@@H](N)c1ccccc1:

| conformer | shape | relative energy (eV) |
| --- | --- | --- |
| 1 | C1-C2-C4-N5 116°; C2-C4-N5-H18 -61°; C2-C4-C6-C7 -96° | 0.000 |
| 2 | C1-C2-C4-N5 -2°; C2-C4-N5-H18 -177°; C2-C4-C6-C7 128° | 0.038 |
| 3 | C1-C2-C4-N5 -121°; C2-C4-N5-H18 60°; C2-C4-C6-C7 88° | 0.063 |
| 4 | C1-C2-C4-N5 123°; C2-C4-N5-H18 -178°; C2-C4-C6-C7 65° | 0.094 |

C=C(C)[C@@H](OC)c1ccccc1:

| conformer | shape | relative energy (eV) |
| --- | --- | --- |
| 1 | C1-C2-C4-O5 124°; C2-C4-O5-C6 -66°; C2-C4-C7-C8 67° | 0.000 |
| 2 | C1-C2-C4-O5 -5°; C2-C4-O5-C6 -171°; C2-C4-C7-C8 111° | 0.015 |
| 3 | C1-C2-C4-O5 126°; C2-C4-O5-C6 -165°; C2-C4-C7-C8 84° | 0.027 |
| 4 | C1-C2-C4-O5 -128°; C2-C4-O5-C6 -165°; C2-C4-C7-C8 -83° | 0.033 |
| 5 | C1-C2-C4-O5 -2°; C2-C4-O5-C6 84°; C2-C4-C7-C8 148° | 0.150 |

C=C(C)[C@@H](S)c1ccccc1:

| conformer | shape | relative energy (eV) |
| --- | --- | --- |
| 1 | C1-C2-C4-S5 111°; C2-C4-S5-H18 -51°; C2-C4-C6-C7 -88° | 0.000 |
| 2 | C1-C2-C4-S5 114°; C2-C4-S5-H18 76°; C2-C4-C6-C7 35° | 0.048 |
| 3 | C1-C2-C4-S5 113°; C2-C4-S5-H18 67°; C2-C4-C6-C7 -125° | 0.050 |

C=C(C)[C@@H](SC)c1ccccc1:

| conformer | shape | relative energy (eV) |
| --- | --- | --- |
| 1 | C1-C2-C4-S5 112°; C2-C4-S5-C6 -61°; C2-C4-C7-C8 -87° | 0.000 |
| 2 | C1-C2-C4-S5 -15°; C2-C4-S5-C6 -68°; C2-C4-C7-C8 129° | 0.017 |
| 3 | C1-C2-C4-S5 -117°; C2-C4-S5-C6 -171°; C2-C4-C7-C8 100° | 0.019 |
| 4 | C1-C2-C4-S5 114°; C2-C4-S5-C6 -175°; C2-C4-C7-C8 91° | 0.021 |
| 5 | C1-C2-C4-S5 -8°; C2-C4-S5-C6 81°; C2-C4-C7-C8 -33° | 0.049 |

C=C(C)[C@@H]([SiH3])c1ccccc1:

| conformer | shape | relative energy (eV) |
| --- | --- | --- |
| 1 | C1-C2-C4-Si5 -11°; C2-C4-C6-C7 134° | 0.000 |
| 2 | C1-C2-C4-Si5 99°; C2-C4-C6-C7 -84° | 0.036 |
| 3 | C1-C2-C4-Si5 -111°; C2-C4-C6-C7 109° | 0.036 |